Computed positions (bohr) and forces (hartree/bohr, ±0.00018), distorted molecules. Atoms in the order of the SMILES, hydrogens last

C#C[C@@H](Br)CCOC:

Energy above the relaxed shape: 0.0920 hartree

| atom | x (bohr) | y (bohr) | z (bohr) | Fx (hartree/bohr) | Fy (hartree/bohr) | Fz (hartree/bohr) |
| --- | --- | --- | --- | --- | --- | --- |
| C1 | 5.978 | -3.719 | 2.097 | -0.0316 | 0.0162 | 0.0064 |
| C2 | 4.042 | -2.446 | 2.154 | 0.0220 | -0.0077 | -0.0196 |
| C3 | 1.759 | -0.929 | 1.594 | 0.0183 | -0.0328 | 0.0718 |
| Br4 | 1.692 | 1.699 | 4.438 | -0.0015 | -0.0051 | -0.0086 |
| C5 | 1.757 | 0.368 | -0.823 | -0.1802 | -0.1548 | -0.0506 |
| C6 | -0.765 | 1.677 | -1.224 | -0.0203 | -0.0548 | -0.1308 |
| O7 | -2.890 | -0.133 | -1.214 | 0.0648 | -0.0248 | 0.0311 |
| C8 | -5.229 | 0.884 | -1.242 | 0.0405 | 0.1432 | -0.0221 |
| H9 | 7.516 | -4.988 | 2.322 | 0.0019 | 0.0014 | -0.0007 |
| H10 | 0.196 | -2.141 | 2.196 | -0.0049 | 0.0103 | -0.0142 |
| H11 | 1.910 | -1.298 | -2.408 | -0.0018 | 0.0401 | 0.0361 |
| H12 | 3.196 | 1.303 | -0.867 | 0.1596 | 0.1205 | -0.0171 |
| H13 | -0.949 | 2.535 | -3.347 | 0.0134 | -0.0118 | 0.0498 |
| H14 | -1.063 | 3.017 | 0.022 | -0.0180 | 0.0688 | 0.0645 |
| H15 | -6.667 | -0.279 | -1.023 | -0.0579 | -0.0640 | 0.0196 |
| H16 | -5.430 | 1.758 | -3.127 | -0.0098 | -0.0004 | -0.0017 |
| H17 | -5.471 | 2.748 | 0.028 | 0.0052 | -0.0442 | -0.0139 |

Bond to hydrogen, length, relaxed length, force on H away from its neighbour:
C1–H9 2.007 2.007 0.0005
C3–H10 2.067 2.052 -0.0065
C5–H11 2.305 2.063 -0.0539
C5–H12 1.717 2.058 0.1999
C6–H13 2.297 2.071 -0.0515
C6–H14 1.854 2.069 0.0960
C8–H15 1.862 2.052 0.0870
C8–H16 2.087 2.068 0.0023
C8–H17 2.268 2.065 -0.0447

C[S@@](=O)CC(=O)O/N=C\C1CC1:

Energy above the relaxed shape: 0.0116 hartree

| atom | x (bohr) | y (bohr) | z (bohr) | Fx (hartree/bohr) | Fy (hartree/bohr) | Fz (hartree/bohr) |
| --- | --- | --- | --- | --- | --- | --- |
| C1 | -1.139 | -6.128 | -0.638 | 0.0361 | -0.0077 | 0.0032 |
| S2 | -0.624 | -4.097 | -3.282 | -0.0123 | 0.0349 | 0.0169 |
| O3 | -2.105 | -1.686 | -2.684 | 0.0188 | -0.0316 | -0.0099 |
| C4 | 2.748 | -3.372 | -2.629 | -0.0275 | 0.0119 | -0.0411 |
| C5 | 3.050 | -1.956 | -0.275 | 0.0097 | 0.0209 | 0.0021 |
| O6 | 3.220 | -2.872 | 1.788 | -0.0033 | -0.0024 | 0.0046 |
| O7 | 3.128 | 0.548 | -0.823 | 0.0002 | -0.0097 | 0.0169 |
| N8 | 3.619 | 1.982 | 1.491 | -0.0010 | 0.0050 | -0.0081 |
| C9 | 1.699 | 3.372 | 1.947 | -0.0013 | 0.0048 | 0.0037 |
| C10 | -0.745 | 3.433 | 0.696 | -0.0233 | -0.0095 | -0.0041 |
| C11 | -3.081 | 4.031 | 2.360 | 0.0381 | 0.0143 | 0.0320 |
| C12 | -2.181 | 5.925 | 0.555 | 0.0087 | 0.0079 | -0.0169 |
| H13 | -0.030 | -7.884 | -0.865 | -0.0028 | 0.0084 | -0.0021 |
| H14 | -0.523 | -5.206 | 1.107 | -0.0062 | 0.0003 | -0.0039 |
| H15 | -3.054 | -6.615 | -0.685 | -0.0296 | -0.0034 | 0.0031 |
| H16 | 3.223 | -2.307 | -4.370 | 0.0034 | -0.0032 | 0.0151 |
| H17 | 3.658 | -5.134 | -2.608 | 0.0152 | -0.0232 | 0.0024 |
| H18 | 1.978 | 4.671 | 3.525 | 0.0016 | -0.0040 | -0.0006 |
| H19 | -1.119 | 2.002 | -0.760 | 0.0046 | 0.0112 | 0.0065 |
| H20 | -4.737 | 3.016 | 2.020 | -0.0206 | -0.0142 | -0.0068 |
| H21 | -2.670 | 4.440 | 4.378 | -0.0051 | -0.0061 | -0.0167 |
| H22 | -1.163 | 7.592 | 1.212 | -0.0060 | -0.0053 | 0.0003 |
| H23 | -3.252 | 6.204 | -1.171 | 0.0025 | 0.0008 | 0.0031 |

Bond to hydrogen, length, relaxed length, force on H away from its neighbour:
C1–H13 2.089 2.057 -0.0083
C1–H14 2.068 2.053 -0.0050
C1–H15 1.977 2.054 0.0294
C4–H16 2.095 2.054 -0.0134
C4–H17 1.983 2.056 0.0276
C9–H18 2.063 2.054 -0.0028
C10–H19 2.075 2.039 -0.0131
C11–H20 1.972 2.037 0.0258
C11–H21 2.100 2.042 -0.0182
C12–H22 2.061 2.041 -0.0072
C12–H23 2.050 2.038 -0.0038

C/C=C/C=C/C=C\N:

Energy above the relaxed shape: 0.0531 hartree

| atom | x (bohr) | y (bohr) | z (bohr) | Fx (hartree/bohr) | Fy (hartree/bohr) | Fz (hartree/bohr) |
| --- | --- | --- | --- | --- | --- | --- |
| C1 | 6.554 | -2.555 | -2.591 | 0.0279 | -0.0030 | 0.0088 |
| C2 | 4.317 | -0.857 | -2.751 | -0.0094 | -0.0179 | 0.0522 |
| C3 | 2.461 | -1.038 | -0.964 | -0.0267 | 0.0501 | -0.0423 |
| C4 | 0.149 | 0.794 | -1.037 | 0.0971 | -0.0654 | -0.0168 |
| C5 | -1.695 | 0.367 | 0.477 | -0.0758 | 0.0661 | 0.0280 |
| C6 | -3.819 | 2.268 | 0.658 | 0.0695 | -0.0171 | -0.0841 |
| C7 | -5.664 | 2.210 | 2.194 | -0.1023 | 0.0023 | 0.1002 |
| N8 | -6.173 | 0.520 | 4.347 | 0.1209 | -0.0497 | -0.1028 |
| H9 | 6.436 | -3.990 | -1.048 | -0.0049 | 0.0111 | -0.0141 |
| H10 | 6.785 | -3.488 | -4.388 | 0.0025 | -0.0098 | -0.0056 |
| H11 | 8.433 | -1.584 | -2.271 | -0.0229 | -0.0024 | -0.0030 |
| H12 | 4.308 | 0.577 | -4.165 | -0.0036 | 0.0085 | -0.0075 |
| H13 | 2.367 | -2.477 | 0.464 | 0.0061 | -0.0047 | 0.0034 |
| H14 | 0.234 | 2.208 | -2.404 | -0.0032 | 0.0238 | -0.0188 |
| H15 | -1.641 | -0.934 | 1.928 | 0.0048 | -0.0340 | 0.0227 |
| H16 | -3.971 | 3.603 | -0.994 | 0.0039 | -0.0134 | 0.0227 |
| H17 | -7.227 | 3.587 | 2.051 | 0.0115 | -0.0071 | -0.0028 |
| H18 | -7.038 | 1.069 | 5.769 | -0.0431 | 0.0400 | 0.0672 |
| H19 | -4.397 | -0.407 | 4.854 | -0.0526 | 0.0226 | -0.0072 |

Bond to hydrogen, length, relaxed length, force on H away from its neighbour:
C1–H9 2.110 2.056 -0.0176
C1–H10 2.038 2.062 0.0097
C1–H11 2.139 2.063 -0.0217
C2–H12 2.014 2.050 0.0113
C3–H13 2.029 2.053 0.0054
C4–H14 1.969 2.052 0.0300
C5–H15 1.950 2.053 0.0397
C6–H16 2.129 2.044 -0.0263
C7–H17 2.088 2.043 -0.0131
N8–H18 1.753 1.899 0.0883
N8–H19 2.067 1.900 -0.0571